Calculated conformers (isolated molecules, atoms numbered as in the SMILES, hydrogens last, machine-learned potential, ±0.1 kcal/mol):

C[P@@](CC#N)[C@@]1(C)[C@H]2C[C@@H](CS)[C@]21N[C@@H]1[C@H](N)CSC[C@@H]1Br:

conformer: shape, energy above the lowest (kcal/mol)
- 1: C1-P2-C3-C4 -65°; C1-P2-C6-C7 -36°; C9-C10-C11-S12 -62°; C10-C11-S12-H37 69°; C10-C13-N14-C15 97°; N14 on C15 equatorial; N17 on C16 axial; Br22 on C21 axial, 0.00
- 2: C1-P2-C3-C4 160°; C1-P2-C6-C7 -59°; C9-C10-C11-S12 -176°; C10-C11-S12-H37 -180°; C10-C13-N14-C15 -37°; N14 on C15 axial; N17 on C16 equatorial; Br22 on C21 equatorial, 0.69
- 3: C1-P2-C3-C4 -69°; C1-P2-C6-C7 -30°; C9-C10-C11-S12 175°; C10-C11-S12-H37 172°; C10-C13-N14-C15 63°; N14 on C15 axial; N17 on C16 equatorial; Br22 on C21 equatorial, 0.86
- 4: C1-P2-C3-C4 -68°; C1-P2-C6-C7 -38°; C9-C10-C11-S12 165°; C10-C11-S12-H37 60°; C10-C13-N14-C15 -48°; N14 on C15 equatorial; N17 on C16 axial; Br22 on C21 axial, 1.78
- 5: C1-P2-C3-C4 165°; C1-P2-C6-C7 -58°; C9-C10-C11-S12 67°; C10-C11-S12-H37 66°; C10-C13-N14-C15 95°; N14 on C15 equatorial; N17 on C16 axial; Br22 on C21 axial, 2.84

C[P@@](CC#N)[C@@]1(C)[C@H]2C[C@H](CS)[C@]21N[C@H]1[C@H](N)CSC[C@@H]1Br:

- 1: C1-P2-C3-C4 74°; C1-P2-C6-C7 -12°; C9-C10-C11-S12 177°; C10-C11-S12-H37 -175°; C10-C13-N14-C15 -49°; N14 on C15 axial; N17 on C16 axial; Br22 on C21 axial, 0.00
- 2: C1-P2-C3-C4 159°; C1-P2-C6-C7 -42°; C9-C10-C11-S12 76°; C10-C11-S12-H37 -61°; C10-C13-N14-C15 -57°; hydrogen bond N14-H···N5 2.25 Å, 1.29
- 3: C1-P2-C3-C4 -65°; C1-P2-C6-C7 -34°; C9-C10-C11-S12 72°; C10-C11-S12-H37 60°; C10-C13-N14-C15 -68°, 3.51
- 4: C1-P2-C3-C4 -165°; C1-P2-C6-C7 -27°; C9-C10-C11-S12 71°; C10-C11-S12-H37 -174°; C10-C13-N14-C15 98°, 3.89
- 5: C1-P2-C3-C4 160°; C1-P2-C6-C7 -54°; C9-C10-C11-S12 -37°; C10-C11-S12-H37 -176°; C10-C13-N14-C15 -102°, 4.69

C[P@@](CC#N)[C@@H]1CCCCO1:

- 1: C1-P2-C3-C4 166°; C1-P2-C6-C7 75°; P2 on C6 equatorial, 0.00
- 2: C1-P2-C3-C4 -68°; C1-P2-C6-C7 74°; P2 on C6 equatorial, 0.53
- 3: C1-P2-C3-C4 27°; C1-P2-C6-C7 71°; P2 on C6 equatorial, 1.73
- 4: C1-P2-C3-C4 -64°; C1-P2-C6-C7 -171°; P2 on C6 equatorial, 2.51
- 5: C1-P2-C3-C4 180°; C1-P2-C6-C7 -176°; P2 on C6 equatorial, 2.54

C[P@@](CC#N)[C@H]1CCCCO1:

- 1: C1-P2-C3-C4 50°; C1-P2-C6-C7 77°; P2 on C6 equatorial, 0.00
- 2: C1-P2-C3-C4 -67°; C1-P2-C6-C7 -178°; P2 on C6 equatorial, 1.07
- 3: C1-P2-C3-C4 -66°; C1-P2-C6-C7 76°; P2 on C6 equatorial, 2.03
- 4: C1-P2-C3-C4 43°; C1-P2-C6-C7 71°; P2 on C6 axial, 2.04
- 5: C1-P2-C3-C4 -68°; C1-P2-C6-C7 75°; P2 on C6 axial, 3.31

C[P@@](CC#N)c1ccc([C@](C)(CCl)CC=O)nc1:

- 1: C1-P2-C3-C4 47°; C1-P2-C6-C7 -29°; C8-C9-C10-C11 4°; C9-C10-C12-Cl13 62°; C9-C10-C14-C15 -62°, 0.00
- 2: C1-P2-C3-C4 48°; C1-P2-C6-C7 156°; C8-C9-C10-C11 110°; C9-C10-C12-Cl13 -177°; C9-C10-C14-C15 60°, 0.46
- 3: C1-P2-C3-C4 46°; C1-P2-C6-C7 -33°; C8-C9-C10-C11 58°; C9-C10-C12-Cl13 -56°; C9-C10-C14-C15 -55°, 0.92
- 4: C1-P2-C3-C4 47°; C1-P2-C6-C7 -31°; C8-C9-C10-C11 56°; C9-C10-C12-Cl13 -60°; C9-C10-C14-C15 -70°, 1.65
- 5: C1-P2-C3-C4 169°; C1-P2-C6-C7 136°; C8-C9-C10-C11 -2°; C9-C10-C12-Cl13 59°; C9-C10-C14-C15 177°, 2.22

C[P@@](CC(=O)Nc1cccc2nn[nH]c12)c1nnc([Si](C)(C)C)o1:

- 1: C1-P2-C3-C4 29°; P2-C3-C4-O5 -93°; C3-C4-N6-C7 -173°; C4-N6-C7-C8 165°; C1-P2-C16-N17 -121°; hydrogen bond N6-H···N17 1.99 Å; hydrogen bond N14-H···O5 1.93 Å, 0.00
- 2: C1-P2-C3-C4 30°; P2-C3-C4-O5 -90°; C3-C4-N6-C7 -170°; C4-N6-C7-C8 -29°; C1-P2-C16-N17 -129°; hydrogen bond N6-H···N17 2.05 Å; hydrogen bond N14-H···N18 2.03 Å, 0.06
- 3: C1-P2-C3-C4 -171°; P2-C3-C4-O5 98°; C3-C4-N6-C7 178°; C4-N6-C7-C8 -172°; C1-P2-C16-N17 -122°; hydrogen bond N6-H···N17 1.98 Å; hydrogen bond N14-H···O5 1.91 Å, 1.18
- 4: C1-P2-C3-C4 -171°; P2-C3-C4-O5 98°; C3-C4-N6-C7 178°; C4-N6-C7-C8 -178°; C1-P2-C16-N17 -121°; hydrogen bond N6-H···N17 1.98 Å; hydrogen bond N14-H···O5 1.91 Å, 1.22
- 5: C1-P2-C3-C4 -176°; P2-C3-C4-O5 95°; C3-C4-N6-C7 171°; C4-N6-C7-C8 21°; C1-P2-C16-N17 -110°; hydrogen bond N6-H···N17 1.95 Å; hydrogen bond N14-H···N18 2.22 Å, 2.52